Reaction thermochemistry (computed, isolated molecules, 298.15 K, ±2 to 5 kJ/mol):

reaction: reaction enthalpy (kJ/mol)
CCC[N+](=O)[O-] + C = CCC + C[N+](=O)[O-]: 22
COCC(=O)F + ClCl = O=C(F)COCCl + Cl: -132
C=Cc1cnc(C(CN(C)C)=Nc2ccccc2)[nH]1 + O[N+](=O)[O-] = C=Cc1[nH]c(C(CN(C)C)=Nc2ccccc2)nc1[N+](=O)[O-] + O: -118
COCC(=O)C(=O)CCC(=O)O + CO = COCC(=O)C(O)(CCC(=O)O)OC: -47